**Geometry and vibrations (calculated, isolated molecules, Å, at the energy minimum)**

CC(C)(C)C/C=C\C(=O)CS(C)(=O)=O, C10H18O3S:

32
CC(C)(C)C/C=C\C(=O)CS(C)(=O)=O
C -0.59 1.12 -1.57
O -1.01 -1.23 -4.67
H -0.09 1.18 -3.70
C -0.10 -1.02 1.24
C 1.30 1.46 0.06
H -0.03 -1.98 1.75
O -1.53 1.17 -0.80
H -0.50 1.67 1.19
C -2.12 -1.61 -2.35
H 2.13 -1.28 2.86
H -3.05 -1.23 -2.77
O 0.45 -1.45 -2.67
C 0.63 0.05 2.06
H 0.34 -1.13 0.25
H 1.53 1.32 -2.01
H -1.84 1.11 -3.32
H 2.37 1.58 0.15
H -2.01 -1.33 -1.31
S -0.76 -0.99 -3.28
C 0.82 1.33 -1.19
H -1.09 0.51 3.30
H -0.05 -0.76 3.95
H 0.98 2.17 2.02
H 2.64 0.41 2.80
H 0.46 0.93 4.04
H 2.58 -0.56 1.32
C 2.08 -0.37 2.27
C -0.85 0.78 -3.02
H -2.07 -2.69 -2.47
C -0.05 0.19 3.42
C 0.54 1.42 1.35
H -1.15 -0.76 1.13

Frequencies (harmonic, cm-1): 19, 30, 50, 75, 78, 132, 182, 188, 200, 234, 240, 268, 286, 296, 301, 335, 345, 380, 381, 406, 427, 448, 464, 484, 508, 626, 692, 714, 757, 790, 846, 850, 912, 923, 945, 951, 956, 967, 979, 987, 1014, 1022, 1060, 1080, 1091, 1186, 1198, 1212, 1240, 1252, 1271, 1286, 1326, 1343, 1358, 1380, 1402, 1405, 1430, 1444, 1458, 1460, 1462, 1486, 1487, 1495, 1496, 1512, 1515, 1527, 1664, 1732, 3022, 3023, 3026, 3033, 3064, 3082, 3098, 3099, 3102, 3103, 3107, 3107, 3131, 3150, 3157, 3170, 3182, 3186
Zero-point energy: 169.8 kcal/mol
Entropy at 298.15 K (vibrations below 60 cm^-1 counted as 60): 534.4 J/(mol K)
Rotational constants (GHz): 1.213, 0.318, 0.306

C=C/C=C/C[SiH3], C5H10Si:

16
C=C/C=C/C[SiH3]
H -1.57 0.35 -0.06
C -0.55 -2.02 -0.74
H 0.87 3.57 1.78
H 1.12 -3.17 -1.30
C 0.15 1.73 -0.16
C -0.51 0.40 -0.30
H 1.17 -0.71 -0.90
H -1.01 2.17 2.29
H -0.43 2.51 -0.66
C 0.07 -3.16 -1.07
C 0.11 -0.73 -0.66
H -1.61 -2.04 -0.51
H 1.14 1.72 -0.61
H 1.21 1.26 2.35
Si 0.32 2.21 1.65
H -0.46 -4.10 -1.12

Frequencies (harmonic, cm-1): 52, 127, 142, 159, 208, 313, 432, 467, 522, 626, 644, 749, 836, 876, 916, 944, 957, 965, 966, 972, 1032, 1058, 1130, 1193, 1218, 1305, 1321, 1334, 1448, 1461, 1650, 1703, 2246, 2250, 2259, 3034, 3090, 3135, 3140, 3148, 3157, 3244
Zero-point energy: 80.7 kcal/mol
Entropy at 298.15 K (vibrations below 60 cm^-1 counted as 60): 370.3 J/(mol K)
Rotational constants (GHz): 9.698, 0.977, 0.951